Distorted molecules, computed forces (kJ/mol/nm, ±9) and positions (nm). Atoms in the order of the SMILES, hydrogens last

# Nc1ccc([C@H]2CC[C@H]([C@H]3CO3)C2=O)cc1

Energy above the relaxed shape: 210.4 kJ/mol

31
forces, positions
N 26 18 38 -0.0107 -0.1441 0.5108
C 0 0 -11 -0.0227 -0.1033 0.3777
C 26 4 63 0.0735 -0.0200 0.3200
C -7 25 -43 0.0652 0.0153 0.1863
C 90 -189 13 -0.0390 -0.0308 0.1057
C 60 -719 1412 -0.0509 0.0112 -0.0376
C -488 -1755 1956 -0.0957 0.1557 -0.0630
C -246 10043 -3323 -0.0659 0.1458 -0.2029
C 1202 -2447 270 0.0690 0.1053 -0.2340
C 101 -114 -98 0.0788 0.0436 -0.3706
C -15 10 -47 0.1463 -0.0828 -0.3990
O 41 34 30 0.0030 -0.0763 -0.3890
C 1152 -697 192 0.0768 0.0026 -0.1203
O 26 -174 190 0.1717 -0.0683 -0.0982
C 5 -10 11 -0.1340 -0.1142 0.1637
C -10 20 -7 -0.1267 -0.1503 0.2977
H -8 1 0 -0.0976 -0.1717 0.5533
H -11 -22 -19 0.0391 -0.0791 0.5694
H -24 -5 -17 0.1560 0.0158 0.3804
H 0 -14 4 0.1420 0.0788 0.1441
H -30 16 45 -0.1216 -0.0549 -0.0893
H 43 -27 -115 -0.2005 0.1716 -0.0383
H 132 71 -418 -0.0362 0.2232 -0.0010
H -1299 -1386 -814 -0.1418 0.1292 -0.2718
H -312 -2990 553 -0.0609 0.2823 -0.2392
H -449 302 96 0.1530 0.1739 -0.2198
H -12 23 9 0.0683 0.1141 -0.4525
H 0 6 12 0.1831 -0.1008 -0.4992
H 9 -8 21 0.1949 -0.1356 -0.3184
H -1 -8 -3 -0.2156 -0.1520 0.1033
H -1 -8 1 -0.2017 -0.2157 0.3403

# C=C(CC)CO/C=C\c1ccc([N+](=O)[O-])cc1

Energy above the relaxed shape: 774.4 kJ/mol

32
forces, positions
C 194 2359 -3953 -0.2018 0.2118 -0.3039
C -1551 -5049 6873 -0.2026 0.1321 -0.2097
C 3701 383 -881 -0.2096 -0.0191 -0.2233
C -15494 -8049 9006 -0.1953 -0.0563 -0.3789
C 3179 -5494 -2467 -0.2129 0.1829 -0.0633
O -5583 -1500 920 -0.0932 0.1246 0.0102
C 8258 914 -610 0.0147 0.1701 -0.0299
C -2498 1055 -1360 0.1407 0.1199 0.0225
C 4473 1126 447 0.1469 0.0106 0.1209
C -3154 5135 -5724 0.2974 -0.0198 0.1757
C -3816 -4147 3693 0.3212 -0.1074 0.2625
C 9311 3391 -1827 0.1987 -0.1868 0.3272
N -5400 -7115 3927 0.2414 -0.2802 0.4155
O 3929 2187 -738 0.3444 -0.3186 0.4610
O 201 2042 -1089 0.1426 -0.3592 0.4543
C -3897 5256 -5907 0.0815 -0.1641 0.2904
C 3735 -2889 3533 0.0460 -0.0573 0.1753
H 29 -1137 -2120 -0.2022 0.1920 -0.4044
H 53 3810 913 -0.1990 0.3103 -0.2900
H -861 -149 30 -0.2915 -0.0638 -0.1719
H -1912 904 -1328 -0.1138 -0.0635 -0.1647
H 591 2295 -1056 -0.2042 -0.1753 -0.3636
H 13698 4494 -6167 -0.1198 -0.0326 -0.4103
H 727 358 -139 -0.2895 -0.0326 -0.4301
H 646 6343 168 -0.1888 0.2751 -0.0554
H -2308 -954 1284 -0.2938 0.1559 -0.0086
H -249 -761 818 0.0202 0.2505 -0.1085
H -961 -657 521 0.2330 0.1693 -0.0170
H -845 -959 734 0.3755 0.0431 0.1233
H 2576 -726 1041 0.4138 -0.1391 0.2881
H -3618 -2477 1848 0.0006 -0.2115 0.3175
H -3150 12 -388 -0.0464 -0.0340 0.1434

# C#C/C(=C\C1CCC1)C1CC1

Energy above the relaxed shape: 512.5 kJ/mol

25
forces, positions
C -224 526 330 -0.3150 -0.0923 0.0348
C 1273 -698 574 -0.2010 -0.0628 0.0635
C 1285 1206 383 -0.0588 -0.0511 0.0946
C -3220 191 -2438 0.0235 0.0281 0.0227
C 6187 -751 4014 -0.0251 0.0994 -0.1121
C -2631 962 -4337 0.0739 0.0635 -0.2233
C -3609 -4620 5652 0.0563 0.2211 -0.2717
C -3849 -320 -2439 0.0205 0.2475 -0.1189
C -6971 -2628 3332 0.0057 -0.1090 0.2183
C -7956 -1261 -16217 0.1358 -0.1588 0.2476
C 3387 7880 -685 0.0125 -0.2721 0.2108
H 171 -198 -187 -0.4214 -0.0925 0.0267
H 1510 504 194 0.1244 0.0252 0.0488
H -2913 -298 -918 -0.1220 0.0727 -0.1222
H 390 -284 759 0.1777 0.0470 -0.2044
H 911 1216 1705 0.0348 -0.0119 -0.3056
H -2095 -142 -1304 -0.0283 0.2395 -0.3268
H 5993 3503 -2893 0.1269 0.2681 -0.3121
H 2021 309 1451 0.1006 0.2703 -0.0596
H 923 -193 -341 -0.0651 0.3164 -0.0962
H 1852 204 -1902 -0.0690 -0.0944 0.3120
H 1501 -451 -13 0.1857 -0.1389 0.1553
H 7148 -99 14033 0.1755 -0.1606 0.3227
H -1492 -3267 4702 -0.0046 -0.3323 0.2832
H 408 -1291 -3453 0.0210 -0.3080 0.1186